## Conformers (calculated, gas phase, atoms numbered as in the SMILES, hydrogens last, machine-learned potential, ±0.1 kcal/mol)

### C=C(C)[C@H]1CCN1

| conformer | shape | energy above the lowest (kcal/mol) |
| --- | --- | --- |
| 1 | C1-C2-C4-C5 -105° | 0.00 |
| 2 | C1-C2-C4-C5 124° | 0.25 |
| 3 | C1-C2-C4-C5 14° | 2.71 |

### C=C[C@H]1CCN1

| conformer | shape | energy above the lowest (kcal/mol) |
| --- | --- | --- |
| 1 | C1-C2-C3-C4 124° | 0.00 |
| 2 | C1-C2-C3-C4 -103° | 0.07 |
| 3 | C1-C2-C3-C4 136° | 0.76 |
| 4 | C1-C2-C3-C4 15° | 1.99 |
| 5 | C1-C2-C3-C4 15° | 2.70 |